# Calculated enthalpies of isomers (isolated molecules, 298.15 K)

## C16H28O3S (±0.3 kcal/mol)

isomer	enthalpy above the lowest of these (kcal/mol)
OC[C@@]12CCCO[C@@H]1[C@@H](O[C@@H]1CCCCSC1)CCC2	0.0
OC[C@@]12CCCO[C@H]1[C@@H](O[C@H]1CCCCSC1)CCC2	3.4
OC[C@@]12CCCO[C@H]1[C@H](O[C@@H]1CCCCSC1)CCC2	4.2
OC[C@@]12CCCO[C@@H]1[C@H](O[C@@H]1CCCCSC1)CCC2	5.9

## C16H14 (±0.7 kcal/mol)

isomer	enthalpy above the lowest of these (kcal/mol)
CCc1c2ccccc2cc2ccccc12	0.0
C=Cc1cccc(/C=C/c2ccccc2)c1	29.4
C#CCc1ccc(Cc2ccccc2)cc1	49.0